## Electron affinities of radicals (calculated, isolated molecules, 298.15 K, machine-learned potential, ±0.5 kcal/mol)

| radical | anion | electron affinity (kcal/mol) |
| --- | --- | --- |
| [O]C(=O)c1ccc2cc(C=O)oc2c1 | O=Cc1cc2ccc(C(=O)[O-])cc2o1 | 90.7 |
| C=C[C](C#N)SC=CS | C=C[C-](C#N)SC=CS | 52.9 |
| C=CC(C#N)SC=C[S] | C=CC(C#N)SC=C[S-] | 62.9 |
| [C]#CC(N)C(=O)NCC1CC1 | [C-]#CC(N)C(=O)NCC1CC1 | 82.4 |
| C#C[C](N)C(=O)NCC1CC1 | C#C[C-](N)C(=O)NCC1CC1 | 30.2 |
| C#CC([NH])C(=O)NCC1CC1 | C#CC([NH-])C(=O)NCC1CC1 | 43.2 |
| C#CC(N)C(=O)[N]CC1CC1 | C#CC(N)C(=O)[N-]CC1CC1 | 71.3 |